Bonds broken and formed (computed, gas phase, 298.15 K, bond dissociation enthalpies in kcal/mol, machine-learned potential, ±0.7 kcal/mol):

COC(=O)c1ccc2cccc(S(C)(=O)=O)c2c1 + O (water) -> CS(=O)(=O)c1cccc2ccc(C(=O)O)cc12 + CO (methanol)
Broken: C-O in COC(=O)c1ccc2cccc(S(C)(=O)=O)c2c1 101.0, O-H in O (water) 118.6
Formed: C-O in CS(=O)(=O)c1cccc2ccc(C(=O)O)cc12 109.7, O-H in CO (methanol) 104.7
ΔH = 219.6 - 214.4 = 5.2 kcal/mol